# Conformers of CC(C)(C)[C@H]1C[C@H](Cc2ccccn2)CC[C@H]1NN, computed (isolated molecules, atoms numbered as in the SMILES, hydrogens last, ±0.1 kcal/mol)

conformer	shape	relative energy (kcal/mol)
1	C1-C2-C5-C6 -167°; C6-C7-C8-C9 62°; C7-C8-C9-C10 -108°; C16-C17-N18-N19 -62°; C17-N18-N19-H45 -84°; C2 on C5 equatorial; C8 on C7 axial; N18 on C17 axial	0.00
2	C1-C2-C5-C6 75°; C6-C7-C8-C9 53°; C7-C8-C9-C10 73°; C16-C17-N18-N19 -62°; C17-N18-N19-H45 -86°; C2 on C5 equatorial; C8 on C7 axial; N18 on C17 axial	0.22
3	C1-C2-C5-C6 76°; C6-C7-C8-C9 175°; C7-C8-C9-C10 -79°; C16-C17-N18-N19 -63°; C17-N18-N19-H45 -85°; C2 on C5 equatorial; C8 on C7 axial; N18 on C17 axial	0.68
4	C1-C2-C5-C6 74°; C6-C7-C8-C9 172°; C7-C8-C9-C10 -82°; C16-C17-N18-N19 -60°; C17-N18-N19-H45 87°; C2 on C5 equatorial; C8 on C7 axial; N18 on C17 axial	1.01
5	C1-C2-C5-C6 34°; C6-C7-C8-C9 63°; C7-C8-C9-C10 -118°; C16-C17-N18-N19 -156°; C17-N18-N19-H45 -85°; C2 on C5 axial; C8 on C7 equatorial; N18 on C17 equatorial	1.86